Bonds broken and formed, computed (isolated molecules, 298.15 K, bond dissociation enthalpies in kJ/mol, from a machine-learned potential, ±1.9 kJ/mol)

C=C(SCN)C1CC1 + [H][H] (hydrogen) → NCS + C=CC1CC1 (vinylcyclopropane); broken S-C in C=C(SCN)C1CC1 348.0, H-H in [H][H] (hydrogen) 435.4; formed S-H in NCS 364.8, C-H in C=CC1CC1 (vinylcyclopropane) 445.2; ΔH 783.4 - 810.0 = -26.6 kJ/mol